Relaxed molecules, calculated positions (Å). Atoms in the order of the SMILES, hydrogens last

C=C(C)CC[SiH3]

Bonds of each atom but hydrogen, with their lengths:
C1: C2 1.334, H7 1.082, H8 1.080
C2: C1 1.334, C3 1.499, C4 1.506
C3: C2 1.499, H9 1.092, H10 1.092, H11 1.089
C4: C2 1.506, C5 1.525, H12 1.095, H13 1.096
C5: C4 1.525, Si6 1.870, H14 1.092, H15 1.093
Si6: C5 1.870, H16 1.479, H17 1.477, H18 1.477

Double bond: C1=C2

atom x y z
C1 1.397 1.614 0.236
C2 1.144 0.505 -0.461
C3 2.063 0.027 -1.545
C4 -0.068 -0.361 -0.238
C5 -1.028 0.091 0.858
Si6 -2.498 -1.049 1.048
H7 2.283 2.202 0.035
H8 0.739 1.963 1.018
H9 2.434 -0.976 -1.322
H10 1.536 -0.035 -2.499
H11 2.918 0.690 -1.666
H12 -0.604 -0.440 -1.190
H13 0.282 -1.378 -0.025
H14 -0.506 0.147 1.816
H15 -1.395 1.098 0.646
H16 -2.042 -2.415 1.383
H17 -3.394 -0.573 2.121
H18 -3.262 -1.113 -0.215

N#Cc1ccc([C@](O)(C#N)C[SiH3])cc1

Bonds of each atom but hydrogen, with their lengths:
N1: C2 1.158
C2: N1 1.158, C3 1.434
C3: C2 1.434, C4 1.393, C14 1.397
C4: C3 1.393, C5 1.389, H15 1.080
C5: C4 1.389, C6 1.391, H16 1.081
C6: C5 1.391, C7 1.523, C13 1.397
C7: C6 1.523, O8 1.419, C9 1.482, C11 1.529
O8: C7 1.419, H17 0.962
C9: C7 1.482, N10 1.157
N10: C9 1.157
C11: C7 1.529, Si12 1.885, H18 1.092, H19 1.093
Si12: C11 1.885, H20 1.476, H21 1.474, H22 1.474
C13: C6 1.397, C14 1.386, H23 1.080
C14: C3 1.397, C13 1.386, H24 1.080

Triple bonds: N1#C2, C9#N10
Aromatic bonds: C3:C4, C3:C14, C4:C5, C5:C6, C6:C13, C13:C14

atom x y z
N1 1.186 4.852 1.853
C2 0.826 3.802 1.524
C3 0.381 2.500 1.119
C4 0.965 1.362 1.671
C5 0.527 0.103 1.279
C6 -0.489 -0.025 0.338
C7 -0.955 -1.380 -0.177
O8 -2.368 -1.424 -0.302
C9 -0.521 -2.455 0.747
N10 -0.193 -3.293 1.474
C11 -0.395 -1.657 -1.573
Si12 1.474 -1.524 -1.777
C13 -1.074 1.119 -0.210
C14 -0.644 2.378 0.177
H15 1.752 1.465 2.403
H16 0.978 -0.776 1.718
H17 -2.759 -1.260 0.562
H18 -0.728 -2.651 -1.880
H19 -0.867 -0.938 -2.247
H20 1.892 -0.110 -1.716
H21 2.160 -2.282 -0.715
H22 1.820 -2.083 -3.096
H23 -1.872 1.017 -0.931
H24 -1.095 3.265 -0.242

O=CC(=O)C(=O)Oc1ccccc1

Bonds of each atom but hydrogen, with their lengths:
O1: C2 1.203
C2: O1 1.203, C3 1.520, H14 1.100
C3: C2 1.520, O4 1.205, C5 1.523
O4: C3 1.205
C5: C3 1.523, O6 1.195, O7 1.340
O6: C5 1.195
O7: C5 1.340, C8 1.406
C8: O7 1.406, C9 1.384, C13 1.381
C9: C8 1.384, C10 1.389, H15 1.081
C10: C9 1.389, C11 1.392, H16 1.080
C11: C10 1.392, C12 1.390, H17 1.080
C12: C11 1.390, C13 1.391, H18 1.080
C13: C8 1.381, C12 1.391, H19 1.080

Double bonds: O1=C2, C3=O4, C5=O6
Aromatic bonds: C8:C9, C8:C13, C9:C10, C10:C11, C11:C12, C12:C13

atom x y z
O1 0.011 -1.499 3.521
C2 -1.059 -0.980 3.702
C3 -1.632 0.014 2.705
O4 -2.745 0.458 2.833
C5 -0.697 0.432 1.578
O6 0.107 1.307 1.708
O7 -0.929 -0.304 0.483
C8 -0.105 -0.059 -0.629
C9 1.214 -0.477 -0.605
C10 1.990 -0.281 -1.740
C11 1.442 0.321 -2.869
C12 0.114 0.732 -2.866
C13 -0.673 0.544 -1.734
H14 -1.707 -1.191 4.566
H15 1.617 -0.941 0.284
H16 3.022 -0.598 -1.742
H17 2.050 0.468 -3.750
H18 -0.311 1.201 -3.741
H19 -1.707 0.855 -1.704

O=[N+]([O-])[C@H](CO)CCCl

Bonds of each atom but hydrogen, with their lengths:
O1: N2 1.217
N2: O1 1.217, O3 1.225, C4 1.505
O3: N2 1.225
C4: N2 1.505, C5 1.519, C7 1.525, H10 1.088
C5: C4 1.519, O6 1.409, H11 1.092, H12 1.089
O6: C5 1.409, H13 0.962
C7: C4 1.525, C8 1.514, H14 1.091, H15 1.089
C8: C7 1.514, Cl9 1.790, H16 1.085, H17 1.084
Cl9: C8 1.790

Double bond: O1=N2

C4 [C@H]: H10, C5, C7 anticlockwise seen from N2

atom x y z
O1 -1.981 0.247 2.074
N2 -1.127 -0.455 1.564
O3 -0.566 -1.392 2.120
C4 -0.698 -0.113 0.163
C5 -0.159 -1.346 -0.542
O6 1.139 -1.708 -0.130
C7 0.305 1.029 0.288
C8 0.925 1.415 -1.038
Cl9 -0.318 1.902 -2.231
H10 -1.605 0.232 -0.329
H11 -0.864 -2.171 -0.416
H12 -0.102 -1.117 -1.605
H13 1.063 -1.989 0.787
H14 1.117 0.717 0.947
H15 -0.193 1.888 0.736
H16 1.585 2.267 -0.914
H17 1.480 0.592 -1.474